Conformers, calculated (isolated molecules, atoms numbered as in the SMILES, hydrogens last, machine-learned potential, ±0.4 kJ/mol)

**O=C(C(=O)C(F)F)c1cccs1**

conformer: shape | ΔE (kJ/mol)
1: O1-C2-C3-O4 -147°; C2-C3-C5-F6 64°; O1-C2-C8-C9 -178° | 0.0
2: O1-C2-C3-O4 -160°; C2-C3-C5-F6 -174°; O1-C2-C8-C9 -4° | 2.5
3: O1-C2-C3-O4 149°; C2-C3-C5-F6 73°; O1-C2-C8-C9 179° | 7.6
4: O1-C2-C3-O4 -180°; C2-C3-C5-F6 -60°; O1-C2-C8-C9 0° | 8.5

**C#Cc1nc(F)c(C(OC)OC)o1**

1: C5-C7-C8-O9 7°; C7-C8-O9-C10 172°; C7-C8-O11-C12 57° | 0.0
2: C5-C7-C8-O9 -137°; C7-C8-O9-C10 171°; C7-C8-O11-C12 58° | 1.8
3: C5-C7-C8-O9 -15°; C7-C8-O9-C10 -70°; C7-C8-O11-C12 -168° | 3.5

**FCCc1cccc(S)c1**

1: F1-C2-C3-C4 -179°; C2-C3-C4-C5 90°; C7-C8-S9-H18 -1° | 0.0
2: F1-C2-C3-C4 -180°; C2-C3-C4-C5 86°; C7-C8-S9-H18 179° | 0.1
3: F1-C2-C3-C4 -66°; C2-C3-C4-C5 -100°; C7-C8-S9-H18 176° | 1.0
4: F1-C2-C3-C4 66°; C2-C3-C4-C5 -83°; C7-C8-S9-H18 1° | 1.4

**CN(C)c1cccc(NCC(F)(F)F)c1**

1: C1-N2-C4-C5 -164°; C7-C8-N9-C10 150°; C8-N9-C10-C11 109°; N9-C10-C11-F12 61° | 0.0
2: C1-N2-C4-C5 -20°; C7-C8-N9-C10 -16°; C8-N9-C10-C11 -180°; N9-C10-C11-F12 56° | 0.9
3: C1-N2-C4-C5 18°; C7-C8-N9-C10 20°; C8-N9-C10-C11 79°; N9-C10-C11-F12 58° | 1.1
4: C1-N2-C4-C5 22°; C7-C8-N9-C10 26°; C8-N9-C10-C11 -107°; N9-C10-C11-F12 60° | 1.2
5: C1-N2-C4-C5 17°; C7-C8-N9-C10 -164°; C8-N9-C10-C11 179°; N9-C10-C11-F12 64° | 1.3

**c1ccc(-c2ccc(C3CC3)[nH]2)cc1**

1: C3-C4-C5-C6 -155°; C7-C8-C9-C10 -93° | 0.0
2: C3-C4-C5-C6 -20°; C7-C8-C9-C10 -135° | 3.6
3: C3-C4-C5-C6 -23°; C7-C8-C9-C10 -40° | 3.8

**CC#C[C@@H]1CC[C@@H](c2ccc(C#N)cc2)C1=O**

conformer: shape; ΔE (kJ/mol)
1: C6-C7-C8-C9 -179°; 0.0
2: C6-C7-C8-C9 -111°; 0.8
3: C6-C7-C8-C9 -173°; 2.5
4: C6-C7-C8-C9 106°; 6.2